Interaction energies (computed, isolated molecules, molecules kept rigid in the shapes that they have in contact, zero with the same shapes far apart, from a machine-learned potential, ±0.1 kcal/mol)

**O=COCO and benzene, c1ccccc1, H···C**

{"distance_angstrom": 1.98, "energy_kcal_per_mol": -2.3}
{"distance_angstrom": 2.18, "energy_kcal_per_mol": -4.3}
{"distance_angstrom": 2.38, "energy_kcal_per_mol": -4.8}
{"distance_angstrom": 2.58, "energy_kcal_per_mol": -4.5}
{"distance_angstrom": 2.78, "energy_kcal_per_mol": -4.0}
{"distance_angstrom": 3.08, "energy_kcal_per_mol": -3.1}
{"distance_angstrom": 3.38, "energy_kcal_per_mol": -2.3}
{"distance_angstrom": 3.88, "energy_kcal_per_mol": -1.4}
{"distance_angstrom": 4.38, "energy_kcal_per_mol": -0.9}
{"distance_angstrom": 5.38, "energy_kcal_per_mol": -0.3}
{"distance_angstrom": 6.38, "energy_kcal_per_mol": -0.1}
{"distance_angstrom": 8.38, "energy_kcal_per_mol": 0.0}

**N=C(O)CCF and methanol, CO, H···O**

{"distance_angstrom": 1.36, "energy_kcal_per_mol": -4.3}
{"distance_angstrom": 1.56, "energy_kcal_per_mol": -11.6}
{"distance_angstrom": 1.76, "energy_kcal_per_mol": -13.1}
{"distance_angstrom": 1.96, "energy_kcal_per_mol": -12.3}
{"distance_angstrom": 2.16, "energy_kcal_per_mol": -10.7}
{"distance_angstrom": 2.46, "energy_kcal_per_mol": -8.0}
{"distance_angstrom": 2.76, "energy_kcal_per_mol": -5.8}
{"distance_angstrom": 3.26, "energy_kcal_per_mol": -3.2}
{"distance_angstrom": 3.76, "energy_kcal_per_mol": -1.8}
{"distance_angstrom": 4.76, "energy_kcal_per_mol": -0.6}
{"distance_angstrom": 5.76, "energy_kcal_per_mol": -0.2}
{"distance_angstrom": 7.76, "energy_kcal_per_mol": -0.1}